Conformers, computed (isolated molecules, atoms numbered as in the SMILES, hydrogens last, ±0.004 eV)

C#CC[C@H]1C[C@H]1c1ccc([N+](=O)[O-])cc1

| conformer | shape | energy above the lowest (eV) |
| --- | --- | --- |
| 1 | C2-C3-C4-C5 -159°; C5-C6-C7-C8 -32°; C9-C10-N11-O12 1° | 0.000 |
| 2 | C2-C3-C4-C5 85°; C5-C6-C7-C8 -25°; C9-C10-N11-O12 -1° | 0.027 |
| 3 | C2-C3-C4-C5 -21°; C5-C6-C7-C8 142°; C9-C10-N11-O12 -1° | 0.055 |

C1CC1[C@H]1C[C@@H]1C1CC1

| conformer | shape | energy above the lowest (eV) |
| --- | --- | --- |
| 1 | C2-C3-C4-C5 -15°; C5-C6-C7-C8 57° | 0.000 |
| 2 | C2-C3-C4-C5 -14°; C5-C6-C7-C8 -56° | 0.003 |
| 3 | C2-C3-C4-C5 -128°; C5-C6-C7-C8 -57° | 0.005 |
| 4 | C2-C3-C4-C5 110°; C5-C6-C7-C8 -56° | 0.016 |
| 5 | C2-C3-C4-C5 111°; C5-C6-C7-C8 -179° | 0.037 |

C1CC1[C@@H]1C[C@@H]1C1CC1

| conformer | shape | energy above the lowest (eV) |
| --- | --- | --- |
| 1 | C2-C3-C4-C5 -112°; C5-C6-C7-C8 0° | 0.000 |
| 2 | C2-C3-C4-C5 -15°; C5-C6-C7-C8 -5° | 0.015 |
| 3 | C2-C3-C4-C5 -114°; C5-C6-C7-C8 115° | 0.021 |
| 4 | C2-C3-C4-C5 58°; C5-C6-C7-C8 11° | 0.108 |
| 5 | C2-C3-C4-C5 -127°; C5-C6-C7-C8 -138° | 0.123 |

C1CC1[C@H]1C[C@H]1[C@@H]1CO1

| conformer | shape | energy above the lowest (eV) |
| --- | --- | --- |
| 1 | C2-C3-C4-C5 3°; C5-C6-C7-C8 -126° | 0.000 |
| 2 | C2-C3-C4-C5 -170°; C5-C6-C7-C8 -126° | 0.029 |
| 3 | C2-C3-C4-C5 65°; C5-C6-C7-C8 -16° | 0.050 |
| 4 | C2-C3-C4-C5 -178°; C5-C6-C7-C8 -5° | 0.051 |

C1CC1[C@H]1C[C@@H]1[C@H]1CO1

| conformer | shape | energy above the lowest (eV) |
| --- | --- | --- |
| 1 | C2-C3-C4-C5 54°; C5-C6-C7-C8 -116° | 0.000 |
| 2 | C2-C3-C4-C5 -128°; C5-C6-C7-C8 -117° | 0.001 |
| 3 | C2-C3-C4-C5 108°; C5-C6-C7-C8 -117° | 0.012 |
| 4 | C2-C3-C4-C5 -56°; C5-C6-C7-C8 124° | 0.020 |
| 5 | C2-C3-C4-C5 54°; C5-C6-C7-C8 122° | 0.025 |

C1CC1[C@H]1C[C@@H]1[C@@H]1CO1

| conformer | shape | energy above the lowest (eV) |
| --- | --- | --- |
| 1 | C2-C3-C4-C5 -13°; C5-C6-C7-C8 45° | 0.000 |
| 2 | C2-C3-C4-C5 -12°; C5-C6-C7-C8 169° | 0.034 |
| 3 | C2-C3-C4-C5 -127°; C5-C6-C7-C8 169° | 0.034 |
| 4 | C2-C3-C4-C5 114°; C5-C6-C7-C8 169° | 0.052 |
| 5 | C2-C3-C4-C5 -14°; C5-C6-C7-C8 -63° | 0.058 |